# Conformers, computed (isolated molecules, atoms numbered as in the SMILES, hydrogens last, ±0.004 eV)

## COC[C@@H]1C=C(P(C)C)C1

| conformer | shape | energy above the lowest (eV) |
| --- | --- | --- |
| 1 | C1-O2-C3-C4 -178°; O2-C3-C4-C5 172°; C5-C6-P7-C8 -121° | 0.000 |
| 2 | C1-O2-C3-C4 179°; O2-C3-C4-C5 -71°; C5-C6-P7-C8 -17° | 0.002 |
| 3 | C1-O2-C3-C4 179°; O2-C3-C4-C5 -71°; C5-C6-P7-C8 121° | 0.003 |
| 4 | C1-O2-C3-C4 -178°; O2-C3-C4-C5 171°; C5-C6-P7-C8 -138° | 0.014 |
| 5 | C1-O2-C3-C4 178°; O2-C3-C4-C5 49°; C5-C6-P7-C8 -119° | 0.025 |

## CC(=O)N[C@@H]1CCCC[C@@H]1c1ccccc1

| conformer | shape | energy above the lowest (eV) |
| --- | --- | --- |
| 1 | C1-C2-N4-C5 -169°; C2-N4-C5-C6 -81°; C9-C10-C11-C12 166°; N4 on C5 axial; C11 on C10 equatorial | 0.000 |
| 2 | C1-C2-N4-C5 11°; C2-N4-C5-C6 -141°; C9-C10-C11-C12 -43°; N4 on C5 axial; C11 on C10 equatorial | 0.041 |
| 3 | C1-C2-N4-C5 -169°; C2-N4-C5-C6 -163°; C9-C10-C11-C12 -59°; N4 on C5 equatorial; C11 on C10 axial | 0.055 |
| 4 | C1-C2-N4-C5 -178°; C2-N4-C5-C6 -82°; C9-C10-C11-C12 50°; N4 on C5 axial; C11 on C10 equatorial | 0.060 |
| 5 | C1-C2-N4-C5 178°; C2-N4-C5-C6 -80°; C9-C10-C11-C12 -56°; N4 on C5 equatorial; C11 on C10 axial | 0.064 |

## CC(=O)N[C@@H]1CCCC[C@H]1c1ccccc1

| conformer | shape | energy above the lowest (eV) |
| --- | --- | --- |
| 1 | C1-C2-N4-C5 -172°; C2-N4-C5-C6 -81°; C9-C10-C11-C12 70°; N4 on C5 equatorial; C11 on C10 equatorial | 0.000 |
| 2 | C1-C2-N4-C5 172°; C2-N4-C5-C6 69°; C9-C10-C11-C12 56°; N4 on C5 equatorial; C11 on C10 equatorial | 0.024 |
| 3 | C1-C2-N4-C5 12°; C2-N4-C5-C6 -142°; C9-C10-C11-C12 35°; N4 on C5 equatorial; C11 on C10 equatorial | 0.103 |
| 4 | C1-C2-N4-C5 180°; C2-N4-C5-C6 -84°; C9-C10-C11-C12 127°; N4 on C5 axial; C11 on C10 axial | 0.215 |

## C#CCNC(=O)[C@@H](S)CC

| conformer | shape | energy above the lowest (eV) |
| --- | --- | --- |
| 1 | C2-C3-N4-C5 -177°; C3-N4-C5-O6 8°; N4-C5-C7-S8 100°; C5-C7-S8-H16 56°; C5-C7-C9-C10 63° | 0.000 |
| 2 | C2-C3-N4-C5 131°; C3-N4-C5-O6 8°; N4-C5-C7-S8 102°; C5-C7-S8-H16 55°; C5-C7-C9-C10 63° | 0.014 |
| 3 | C2-C3-N4-C5 161°; C3-N4-C5-O6 -4°; N4-C5-C7-S8 -42°; C5-C7-S8-H16 -61°; C5-C7-C9-C10 56° | 0.017 |
| 4 | C2-C3-N4-C5 132°; C3-N4-C5-O6 2°; N4-C5-C7-S8 4°; C5-C7-S8-H16 79°; C5-C7-C9-C10 166° | 0.018 |
| 5 | C2-C3-N4-C5 -177°; C3-N4-C5-O6 8°; N4-C5-C7-S8 101°; C5-C7-S8-H16 54°; C5-C7-C9-C10 175° | 0.030 |

## CC(=O)C(=O)CC(C)(C)C

| conformer | shape | energy above the lowest (eV) |
| --- | --- | --- |
| 1 | C1-C2-C4-O5 7°; C2-C4-C6-C7 96°; C4-C6-C7-C8 -54° | 0.000 |
| 2 | C1-C2-C4-O5 -1°; C2-C4-C6-C7 -180°; C4-C6-C7-C8 180° | 0.018 |

## CCOCOCN(C)C

| conformer | shape | energy above the lowest (eV) |
| --- | --- | --- |
| 1 | C1-C2-O3-C4 179°; C2-O3-C4-O5 67°; O3-C4-O5-C6 68°; C4-O5-C6-N7 -180°; O5-C6-N7-C8 66° | 0.000 |
| 2 | C1-C2-O3-C4 92°; C2-O3-C4-O5 -71°; O3-C4-O5-C6 -69°; C4-O5-C6-N7 -170°; O5-C6-N7-C8 62° | 0.041 |
| 3 | C1-C2-O3-C4 82°; C2-O3-C4-O5 67°; O3-C4-O5-C6 67°; C4-O5-C6-N7 178°; O5-C6-N7-C8 66° | 0.048 |
| 4 | C1-C2-O3-C4 -180°; C2-O3-C4-O5 66°; O3-C4-O5-C6 58°; C4-O5-C6-N7 -101°; O5-C6-N7-C8 -67° | 0.088 |